Reaction enthalpies from bond strengths (calculated, gas phase, 298.15 K, bond dissociation enthalpies in kJ/mol, machine-learned potential, ±2 kJ/mol)

CC(=O)NC(=S)Nc1cccs1 + OO (hydrogen peroxide) → Oc1cccs1 (2-hydroxythiophene) + CC(=O)NC(=S)NO: ΔH -82 kJ/mol
  broken: C-N in CC(=O)NC(=S)Nc1cccs1 413, O-O in OO (hydrogen peroxide) 210
  formed: C-O in Oc1cccs1 (2-hydroxythiophene) 463, N-O in CC(=O)NC(=S)NO 242